Calculated conformers (gas phase, atoms numbered as in the SMILES, hydrogens last, from a machine-learned potential, ±0.004 eV)

COCCOC(=O)OC

conformer: shape | ΔE (eV)
1: C1-O2-C3-C4 -177°; O2-C3-C4-O5 68°; C3-C4-O5-C6 80°; C4-O5-C6-O7 1°; O5-C6-O8-C9 -180° | 0.000
2: C1-O2-C3-C4 178°; O2-C3-C4-O5 -73°; C3-C4-O5-C6 177°; C4-O5-C6-O7 0°; O5-C6-O8-C9 180° | 0.007
3: C1-O2-C3-C4 -177°; O2-C3-C4-O5 -174°; C3-C4-O5-C6 -82°; C4-O5-C6-O7 0°; O5-C6-O8-C9 -179° | 0.013
4: C1-O2-C3-C4 175°; O2-C3-C4-O5 -69°; C3-C4-O5-C6 111°; C4-O5-C6-O7 7°; O5-C6-O8-C9 -179° | 0.027
5: C1-O2-C3-C4 -81°; O2-C3-C4-O5 74°; C3-C4-O5-C6 82°; C4-O5-C6-O7 2°; O5-C6-O8-C9 -179° | 0.028

19
COCCOC(=O)OC conformer 1, 0.000 eV
C 2.2949 -2.0904 -0.9080
O 1.1045 -1.9547 -0.1681
C 0.0996 -1.3230 -0.9225
C -1.1185 -1.1468 -0.0563
O -0.8951 -0.2081 1.0048
C -0.9855 1.0692 0.6454
O -1.2420 1.4836 -0.4565
O -0.7471 1.8185 1.7184
C -0.8154 3.2250 1.4662
H 3.0228 -2.5760 -0.2653
H 2.1373 -2.7026 -1.8016
H 2.6804 -1.1142 -1.2168
H 0.4416 -0.3519 -1.2947
H -0.1755 -1.9382 -1.7893
H -1.3529 -2.0792 0.4488
H -1.9625 -0.8186 -0.6590
H -0.0654 3.5146 0.7353
H -0.6204 3.6967 2.4218
H -1.8006 3.4963 1.0976

19
COCCOC(=O)OC conformer 2, 0.007 eV
C 1.7805 -1.1281 -2.8903
O 1.2847 -1.0443 -1.5750
C 1.5990 0.1897 -0.9812
C 1.0041 0.2320 0.3958
O -0.4142 0.3842 0.2522
C -1.0785 0.3643 1.4040
O -0.5938 0.2352 2.4982
O -2.3741 0.5169 1.1397
C -3.2021 0.5058 2.3063
H 1.5130 -2.1073 -3.2749
H 1.3395 -0.3567 -3.5284
H 2.8695 -1.0188 -2.9093
H 2.6866 0.3086 -0.8973
H 1.2106 1.0194 -1.5829
H 1.3994 1.0738 0.9627
H 1.2189 -0.6887 0.9340
H -3.1006 -0.4390 2.8327
H -4.2141 0.6338 1.9410
H -2.9284 1.3192 2.9726

19
COCCOC(=O)OC conformer 3, 0.013 eV
C -1.8312 2.1273 -2.2326
O -2.0293 1.0157 -1.3895
C -0.9739 0.8679 -0.4711
C -1.2656 -0.3853 0.3227
O -0.3045 -0.5475 1.3747
C 0.8460 -1.1086 1.0030
O 1.1352 -1.4730 -0.1069
O 1.6248 -1.1980 2.0780
C 2.9092 -1.7704 1.8117
H -2.6773 2.1741 -2.9112
H -1.7796 3.0553 -1.6553
H -0.9090 2.0216 -2.8108
H -0.0158 0.7683 -0.9910
H -0.9182 1.7312 0.2021
H -1.2592 -1.2572 -0.3259
H -2.2255 -0.2992 0.8223
H 2.8016 -2.7803 1.4261
H 3.4233 -1.7767 2.7654
H 3.4490 -1.1652 1.0884

19
COCCOC(=O)OC conformer 4, 0.027 eV
C 2.2756 -1.1200 1.5858
O 1.0730 -1.0305 0.8584
C -0.0403 -0.9021 1.7055
C -1.2607 -0.6812 0.8546
O -1.1779 0.6084 0.2384
C -0.9859 0.6185 -1.0821
O -0.9856 -0.3298 -1.8200
O -0.8137 1.8873 -1.4508
C -0.6117 2.0521 -2.8571
H 2.2813 -2.0014 2.2348
H 3.0836 -1.2016 0.8654
H 2.4295 -0.2293 2.2023
H 0.0950 -0.0567 2.3902
H -0.1817 -1.8104 2.3055
H -2.1552 -0.6734 1.4741
H -1.3417 -1.4463 0.0871
H -1.4696 1.6790 -3.4099
H 0.2799 1.5187 -3.1751
H -0.4939 3.1188 -3.0070

COCCOC(=O)OCBr

1: C1-O2-C3-C4 -176°; O2-C3-C4-O5 68°; C3-C4-O5-C6 80°; C4-O5-C6-O7 2°; O5-C6-O8-C9 175° | 0.000
2: C1-O2-C3-C4 -77°; O2-C3-C4-O5 -62°; C3-C4-O5-C6 97°; C4-O5-C6-O7 8°; O5-C6-O8-C9 -175° | 0.005
3: C1-O2-C3-C4 -177°; O2-C3-C4-O5 71°; C3-C4-O5-C6 -178°; C4-O5-C6-O7 -1°; O5-C6-O8-C9 176° | 0.008
4: C1-O2-C3-C4 176°; O2-C3-C4-O5 -72°; C3-C4-O5-C6 175°; C4-O5-C6-O7 0°; O5-C6-O8-C9 176° | 0.017
5: C1-O2-C3-C4 175°; O2-C3-C4-O5 -68°; C3-C4-O5-C6 108°; C4-O5-C6-O7 8°; O5-C6-O8-C9 -175° | 0.023

19
COCCOC(=O)OCBr conformer 1, 0.000 eV
C 1.7600 2.6092 -0.3751
O 0.8880 1.9658 0.5255
C 1.2801 0.6379 0.7655
C 0.2549 -0.0110 1.6557
O -1.0060 -0.1735 0.9825
C -1.0674 -1.2144 0.1703
O -0.2108 -2.0297 -0.0352
O -2.2943 -1.2155 -0.3924
C -2.4881 -2.1996 -1.3660
Br -1.8052 -1.6286 -3.0945
H 1.7819 2.0924 -1.3388
H 1.3883 3.6190 -0.5179
H 2.7782 2.6526 0.0237
H 2.2525 0.6059 1.2740
H 1.3722 0.0799 -0.1719
H 0.0297 0.6321 2.5005
H 0.6086 -0.9812 1.9971
H -3.5552 -2.3244 -1.4814
H -1.9675 -3.1169 -1.1216

19
COCCOC(=O)OCBr conformer 2, 0.005 eV
C 0.8295 2.2129 0.6704
O -0.3472 1.8955 -0.0481
C -1.3864 1.4253 0.7729
C -1.1990 -0.0123 1.2091
O -1.1871 -0.8633 0.0533
C 0.0121 -1.1862 -0.4069
O 1.0768 -0.9645 0.0981
O -0.1755 -1.8427 -1.5704
C 0.9919 -2.3483 -2.1500
Br 1.4612 -4.0829 -1.4098
H 1.5289 2.6346 -0.0448
H 1.2806 1.3277 1.1205
H 0.6180 2.9543 1.4465
H -2.2993 1.5017 0.1847
H -1.4939 2.0508 1.6679
H -2.0509 -0.3350 1.8028
H -0.2824 -0.1600 1.7739
H 1.8411 -1.7008 -1.9721
H 0.7814 -2.5066 -3.1980

19
COCCOC(=O)OCBr conformer 3, 0.008 eV
C 1.6232 -3.2023 -0.1260
O 1.4171 -1.8156 -0.2664
C 1.1010 -1.2103 0.9607
C 0.8192 0.2437 0.7222
O -0.4402 0.3327 0.0347
C -0.7960 1.5679 -0.2759
O -0.1941 2.5764 -0.0333
O -1.9722 1.4960 -0.9352
C -2.5338 2.7327 -1.2651
Br -3.5721 3.4580 0.2092
H 2.4658 -3.4118 0.5400
H 1.8403 -3.5971 -1.1135
H 0.7306 -3.6944 0.2707
H 0.2283 -1.6914 1.4167
H 1.9412 -1.2925 1.6616
H 0.7496 0.7882 1.6624
H 1.5966 0.6913 0.1068
H -1.7756 3.4704 -1.4962
H -3.2289 2.5581 -2.0736

19
COCCOC(=O)OCBr conformer 4, 0.017 eV
C 0.9683 2.5250 -2.2716
O 0.2035 1.7909 -1.3437
C -0.1346 0.5232 -1.8437
C -0.8542 -0.2435 -0.7738
O 0.1168 -0.6027 0.2237
C -0.3973 -1.1907 1.2905
O -1.5524 -1.4420 1.4914
O 0.6246 -1.4805 2.1238
C 0.2395 -2.0266 3.3521
Br -0.2277 -0.6407 4.6311
H 0.4259 2.6587 -3.2127
H 1.1651 3.4976 -1.8316
H 1.9181 2.0245 -2.4809
H 0.7633 -0.0237 -2.1537
H -0.7956 0.6162 -2.7145
H -1.2993 -1.1513 -1.1789
H -1.6321 0.3631 -0.3160
H 1.1022 -2.5388 3.7538
H -0.6340 -2.6587 3.2548

COCCOC(=O)OCCN

1: C1-O2-C3-C4 180°; O2-C3-C4-O5 -180°; C3-C4-O5-C6 179°; C4-O5-C6-O7 0°; O5-C6-O8-C9 -179° | 0.000
2: C1-O2-C3-C4 -178°; O2-C3-C4-O5 72°; C3-C4-O5-C6 -176°; C4-O5-C6-O7 -1°; O5-C6-O8-C9 178° | 0.007
3: C1-O2-C3-C4 -80°; O2-C3-C4-O5 73°; C3-C4-O5-C6 81°; C4-O5-C6-O7 3°; O5-C6-O8-C9 -177° | 0.022
4: C1-O2-C3-C4 -71°; O2-C3-C4-O5 -56°; C3-C4-O5-C6 -78°; C4-O5-C6-O7 -4°; O5-C6-O8-C9 -176° | 0.035
5: C1-O2-C3-C4 -85°; O2-C3-C4-O5 -180°; C3-C4-O5-C6 -83°; C4-O5-C6-O7 -2°; O5-C6-O8-C9 178° | 0.045

COCCOC(=O)OCF

1: C1-O2-C3-C4 177°; O2-C3-C4-O5 -67°; C3-C4-O5-C6 -80°; C4-O5-C6-O7 0°; O5-C6-O8-C9 176° | 0.000
2: C1-O2-C3-C4 -178°; O2-C3-C4-O5 72°; C3-C4-O5-C6 -176°; C4-O5-C6-O7 0°; O5-C6-O8-C9 176° | 0.002
3: C1-O2-C3-C4 77°; O2-C3-C4-O5 61°; C3-C4-O5-C6 -97°; C4-O5-C6-O7 -8°; O5-C6-O8-C9 -177° | 0.012
4: C1-O2-C3-C4 -85°; O2-C3-C4-O5 75°; C3-C4-O5-C6 179°; C4-O5-C6-O7 0°; O5-C6-O8-C9 -176° | 0.039
5: C1-O2-C3-C4 -84°; O2-C3-C4-O5 -179°; C3-C4-O5-C6 -83°; C4-O5-C6-O7 -2°; O5-C6-O8-C9 -175° | 0.052

19
COCCOC(=O)OCF conformer 1, 0.000 eV
C 0.1879 0.6522 3.1882
O 0.8950 0.6371 1.9698
C 0.7669 -0.5997 1.3143
C 1.4902 -0.5256 -0.0032
O 0.8621 0.3957 -0.9112
C -0.1957 -0.0851 -1.5429
O -0.6684 -1.1830 -1.4329
O -0.6678 0.8951 -2.3416
C -1.7426 0.5226 -3.1539
F -1.2702 -0.0970 -4.2745
H -0.8814 0.4880 3.0256
H 0.5604 -0.1179 3.8707
H 0.3367 1.6298 3.6361
H -0.2864 -0.8516 1.1540
H 1.2178 -1.4029 1.9114
H 2.4894 -0.1260 0.1393
H 1.5351 -1.5096 -0.4643
H -2.2285 1.4458 -3.4491
H -2.4005 -0.1679 -2.6359

19
COCCOC(=O)OCF conformer 2, 0.002 eV
C 1.6677 -0.4581 3.1258
O 1.0481 -0.7455 1.8935
C 1.6902 -0.0894 0.8301
C 0.9531 -0.3902 -0.4414
O -0.2878 0.3339 -0.4032
C -1.0861 0.0905 -1.4294
O -0.8731 -0.6516 -2.3468
O -2.2047 0.8269 -1.2550
C -3.1207 0.7556 -2.3081
F -2.7522 1.6317 -3.2884
H 2.7143 -0.7785 3.1246
H 1.6290 0.6127 3.3456
H 1.1278 -1.0015 3.8947
H 2.7240 -0.4426 0.7276
H 1.7151 0.9928 1.0014
H 0.7474 -1.4549 -0.5263
H 1.5253 -0.0664 -1.3095
H -4.0723 1.0762 -1.8996
H -3.1452 -0.2416 -2.7357

19
COCCOC(=O)OCF conformer 3, 0.012 eV
C -0.6985 1.3799 1.8146
O -1.1467 1.3611 0.4732
C -0.2875 2.0350 -0.4095
C 0.9511 1.2380 -0.7605
O 0.5627 0.0172 -1.4072
C 0.5028 -1.0502 -0.6244
O 0.8607 -1.1400 0.5164
O -0.0025 -2.0576 -1.3660
C -0.1890 -3.2575 -0.6729
F -1.3809 -3.2184 -0.0111
H 0.2348 0.8289 1.9380
H -1.4685 0.8960 2.4073
H -0.5684 2.4093 2.1620
H -0.8622 2.2152 -1.3166
H 0.0249 3.0020 0.0045
H 1.5497 1.7812 -1.4880
H 1.5562 1.0053 0.1116
H -0.2388 -4.0344 -1.4276
H 0.6001 -3.4109 0.0563

19
COCCOC(=O)OCF conformer 4, 0.039 eV
C 2.3871 1.2431 0.7100
O 1.3865 1.8589 1.5002
C 0.4531 0.9643 2.0519
C -0.6855 0.6134 1.1275
O -0.1943 -0.3063 0.1325
C -1.1104 -0.7040 -0.7372
O -2.2640 -0.3813 -0.7627
O -0.5105 -1.5624 -1.5901
C -1.3230 -2.0094 -2.6374
F -1.2989 -1.0933 -3.6482
H 2.8440 0.4080 1.2480
H 1.9926 0.8759 -0.2370
H 3.1419 2.0005 0.5203
H 0.0245 1.4647 2.9205
H 0.9475 0.0481 2.3926
H -1.4937 0.1342 1.6798
H -1.0720 1.5013 0.6316
H -2.3504 -2.1261 -2.3079
H -0.8745 -2.9297 -2.9944

COCCOC(=O)OC[Si](C)(C)C

1: C1-O2-C3-C4 176°; O2-C3-C4-O5 -68°; C3-C4-O5-C6 -80°; C4-O5-C6-O7 -1°; O5-C6-O8-C9 -180° | 0.000
2: C1-O2-C3-C4 -177°; O2-C3-C4-O5 72°; C3-C4-O5-C6 -177°; C4-O5-C6-O7 -1°; O5-C6-O8-C9 -180° | 0.010
3: C1-O2-C3-C4 177°; O2-C3-C4-O5 -68°; C3-C4-O5-C6 -81°; C4-O5-C6-O7 -1°; O5-C6-O8-C9 177° | 0.013
4: C1-O2-C3-C4 -177°; O2-C3-C4-O5 -174°; C3-C4-O5-C6 -83°; C4-O5-C6-O7 0°; O5-C6-O8-C9 -179° | 0.015
5: C1-O2-C3-C4 180°; O2-C3-C4-O5 180°; C3-C4-O5-C6 180°; C4-O5-C6-O7 0°; O5-C6-O8-C9 -180° | 0.020

COCCOC(=O)OCc1ccc(C)cc1

1: C1-O2-C3-C4 -89°; O2-C3-C4-O5 63°; C3-C4-O5-C6 72°; C4-O5-C6-O7 7°; O5-C6-O8-C9 166° | 0.000
2: C1-O2-C3-C4 76°; O2-C3-C4-O5 61°; C3-C4-O5-C6 -96°; C4-O5-C6-O7 -10°; O5-C6-O8-C9 -175° | 0.003
3: C1-O2-C3-C4 175°; O2-C3-C4-O5 -70°; C3-C4-O5-C6 179°; C4-O5-C6-O7 2°; O5-C6-O8-C9 -177° | 0.012
4: C1-O2-C3-C4 -179°; O2-C3-C4-O5 -174°; C3-C4-O5-C6 -84°; C4-O5-C6-O7 0°; O5-C6-O8-C9 176° | 0.017
5: C1-O2-C3-C4 -177°; O2-C3-C4-O5 68°; C3-C4-O5-C6 80°; C4-O5-C6-O7 0°; O5-C6-O8-C9 179° | 0.041